A relaxed molecule, calculated positions (Å). Atoms in the order of the SMILES, hydrogens last

FC(F)(F)c1ccc([C@H]2C[C@H]2/C=C/CCl)cc1

atom	x (Å)	y (Å)	z (Å)
F1	-3.239	3.699	-0.484
C2	-3.193	2.568	-1.195
F3	-4.198	1.791	-0.775
F4	-3.466	2.896	-2.467
C5	-1.867	1.878	-1.075
C6	-0.728	2.604	-0.752
C7	0.501	1.958	-0.682
C8	0.605	0.593	-0.936
C9	1.920	-0.106	-0.885
C10	2.897	0.158	0.216
C11	2.182	-1.172	0.165
C12	1.148	-1.472	1.165
C13	0.870	-2.698	1.611
C14	-0.189	-2.966	2.616
Cl15	-1.511	-3.956	1.896
C16	-0.550	-0.122	-1.261
C17	-1.781	0.512	-1.331
H18	-0.802	3.663	-0.551
H19	1.388	2.520	-0.427
H20	2.348	-0.324	-1.856
H21	3.950	0.178	-0.020
H22	2.589	0.836	0.999
H23	2.763	-2.022	-0.166
H24	0.575	-0.631	1.546
H25	1.415	-3.556	1.233
H26	0.174	-3.543	3.461
H27	-0.646	-2.047	2.971
H28	-0.483	-1.186	-1.441
H29	-2.672	-0.050	-1.571